**Enthalpies of isomers of C9H15BO2, computed (isolated molecules, 298.15 K, ±2 kJ/mol)**

isomer: enthalpy above the lowest of these (kJ/mol)
CC#C[C@H]1CC[C@H](B(O)O)CC1: 20.6
OB(O)/C(=C/C1CCC1)C1CC1: 98.7
OB(O)[C@@H]1CCC=C1C1CCC1: 5.2
OB(O)C1=CCC[C@@H]1C1CCC1: 0.0